**Geometry and vibrations (computed, gas phase, Å, at the energy minimum)**

C=CNC(=O)c1ccc(C(=O)C[C@@H](N)c2cnsn2)o1, C12H12N4O3S:

Harmonic vibrations (cm^-1): 24, 27, 36, 42, 64, 74, 96, 107, 132, 152, 179, 195, 200, 254, 257, 285, 296, 340, 394, 400, 419, 455, 478, 538, 580, 587, 600, 620, 637, 668, 703, 715, 732, 764, 777, 822, 844, 848, 853, 857, 869, 898, 916, 938, 947, 957, 999, 1009, 1015, 1031, 1043, 1079, 1123, 1159, 1172, 1186, 1235, 1236, 1254, 1285, 1300, 1315, 1323, 1336, 1359, 1378, 1394, 1429, 1459, 1480, 1527, 1531, 1580, 1629, 1652, 1705, 1730, 1751, 3060, 3066, 3130, 3158, 3220, 3227, 3266, 3270, 3282, 3502, 3593, 3594
Zero-point energy: 625.9 kJ/mol
Entropy at 298.15 K (vibrations below 60 cm^-1 counted as 60): 590.1 J/(mol K)
Rotational constants (GHz): 0.412, 0.291, 0.222

32
C=CNC(=O)c1ccc(C(=O)C[C@@H](N)c2cnsn2)o1 C12H12N4O3S
C -1.7267 -0.5203 3.9722
C -0.4573 -0.8551 3.7397
N 0.0924 -0.9159 2.4620
C 1.4195 -1.1499 2.2459
O 2.2328 -1.3766 3.1210
C 1.8158 -1.0857 0.8261
C 3.0402 -1.1094 0.2270
C 2.8016 -0.9347 -1.1619
C 1.4479 -0.8237 -1.3107
C 0.5969 -0.6038 -2.4844
O 1.0988 -0.4120 -3.5759
C -0.9016 -0.5661 -2.2852
C -1.4186 0.8896 -2.2137
N -2.8644 0.9971 -2.1232
C -0.8038 1.6111 -1.0477
C 0.2803 2.5234 -1.1110
N 0.6550 2.9972 0.0654
S -0.3183 2.3223 1.1740
N -1.2328 1.4029 0.1892
O 0.8358 -0.9204 -0.0966
H -2.4077 -0.2753 3.1684
H -2.0981 -0.4908 4.9830
H 0.2457 -1.0997 4.5210
H -0.4856 -0.6783 1.6709
H 3.9791 -1.2253 0.7374
H 3.5185 -0.8893 -1.9620
H -1.3517 -1.0448 -3.1542
H -1.2019 -1.0932 -1.3808
H -1.0929 1.3953 -3.1244
H -3.1792 0.6605 -1.2219
H -3.3076 0.4357 -2.8380
H 0.7878 2.8355 -2.0116

C=CNC(=O)c1ccc(Cl)c(NN)c1S, C9H10ClN3OS:

Harmonic vibrations (cm^-1): 37, 57, 77, 97, 106, 124, 155, 196, 214, 229, 252, 274, 289, 335, 354, 378, 402, 434, 454, 508, 547, 561, 571, 594, 652, 700, 758, 763, 786, 807, 832, 869, 873, 924, 951, 966, 969, 1014, 1048, 1121, 1158, 1167, 1195, 1232, 1258, 1280, 1308, 1315, 1328, 1416, 1436, 1468, 1524, 1539, 1596, 1620, 1688, 1702, 1726, 2668, 3160, 3189, 3219, 3230, 3267, 3448, 3555, 3580, 3635
Zero-point energy: 485.6 kJ/mol
Entropy at 298.15 K (vibrations below 60 cm^-1 counted as 60): 516.9 J/(mol K)
Rotational constants (GHz): 0.838, 0.283, 0.220

25
C=CNC(=O)c1ccc(Cl)c(NN)c1S C9H10ClN3OS
C 0.6980 1.7664 -4.4907
C -0.1351 1.2036 -3.6162
N 0.1949 0.9667 -2.2819
C -0.6484 0.3280 -1.4175
O -1.7379 -0.0955 -1.7706
C -0.1269 0.2128 -0.0210
C 0.5516 1.3051 0.5274
C 1.0861 1.2528 1.8020
C 0.9196 0.0940 2.5472
Cl 1.5768 0.0396 4.1484
C 0.2293 -1.0123 2.0494
N 0.0706 -2.1974 2.7957
N -1.2385 -2.4242 3.3326
C -0.2925 -0.9535 0.7409
S -1.0269 -2.4396 0.1477
H 0.3804 1.9246 -5.5077
H 1.6973 2.0741 -4.2154
H -1.1339 0.8845 -3.8699
H 1.1192 1.1990 -1.9627
H 0.6427 2.2176 -0.0455
H 1.6065 2.0971 2.2276
H 0.7151 -2.2224 3.5704
H -1.6684 -1.5359 3.5732
H -1.7970 -2.8375 2.5972
H -1.6824 -1.8478 -0.8607

C=CNC(=O)c1ccc(NC)cc1, C10H12N2O:

Harmonic vibrations (cm^-1): 40, 64, 89, 115, 129, 162, 198, 223, 270, 294, 312, 379, 417, 421, 489, 507, 512, 533, 635, 654, 695, 709, 773, 814, 824, 850, 852, 883, 950, 964, 991, 1019, 1028, 1087, 1125, 1140, 1156, 1184, 1206, 1238, 1290, 1302, 1312, 1339, 1368, 1428, 1439, 1471, 1497, 1511, 1530, 1538, 1574, 1625, 1663, 1702, 1740, 3005, 3082, 3142, 3158, 3172, 3174, 3210, 3212, 3228, 3264, 3640, 3654
Zero-point energy: 539.5 kJ/mol
Entropy at 298.15 K (vibrations below 60 cm^-1 counted as 60): 466.7 J/(mol K)
Rotational constants (GHz): 2.292, 0.346, 0.303

25
C=CNC(=O)c1ccc(NC)cc1 C10H12N2O
C -2.3971 -2.3047 3.8951
C -2.5874 -2.0095 2.6085
N -1.6606 -1.3347 1.8219
C -1.8599 -1.1066 0.4816
O -2.8540 -1.5081 -0.0969
C -0.7858 -0.3508 -0.2147
C -0.7385 -0.4315 -1.6106
C 0.2275 0.2427 -2.3267
C 1.1825 1.0397 -1.6725
N 2.1125 1.7351 -2.4142
C 3.2707 2.3296 -1.7882
C 1.1295 1.1349 -0.2778
C 0.1534 0.4465 0.4331
H -1.4891 -2.0366 4.4176
H -3.1627 -2.8277 4.4438
H -3.4853 -2.2719 2.0707
H -0.7755 -1.0910 2.2274
H -1.4804 -1.0344 -2.1141
H 0.2514 0.1698 -3.4066
H 2.2531 1.3830 -3.3435
H 3.9195 2.7262 -2.5638
H 3.8394 1.6145 -1.1859
H 2.9739 3.1588 -1.1470
H 1.8367 1.7521 0.2554
H 0.1263 0.5743 1.5074

C=CNC(=O)c1cccnc1/N=N/c1nc(C)n(C)n1, C12H13N7O:

Harmonic vibrations (cm^-1): 16, 34, 38, 45, 58, 85, 101, 108, 121, 131, 186, 201, 205, 217, 222, 283, 300, 326, 355, 406, 416, 445, 448, 516, 549, 606, 615, 658, 667, 671, 697, 728, 756, 762, 804, 812, 840, 843, 868, 891, 947, 969, 988, 1020, 1022, 1024, 1051, 1069, 1075, 1080, 1111, 1156, 1163, 1193, 1229, 1241, 1280, 1294, 1311, 1317, 1322, 1402, 1414, 1433, 1442, 1453, 1466, 1484, 1488, 1497, 1499, 1515, 1537, 1558, 1570, 1580, 1604, 1634, 1696, 1723, 3052, 3068, 3120, 3150, 3157, 3163, 3172, 3177, 3207, 3222, 3227, 3264, 3450
Zero-point energy: 665.8 kJ/mol
Entropy at 298.15 K (vibrations below 60 cm^-1 counted as 60): 592.4 J/(mol K)
Rotational constants (GHz): 0.539, 0.212, 0.153

33
C=CNC(=O)c1cccnc1/N=N/c1nc(C)n(C)n1 C12H13N7O
C 2.6410 -1.4563 1.9280
C 1.5916 -2.2806 1.9202
N 0.4459 -2.0314 1.1703
C -0.6167 -2.8743 1.1823
O -0.6422 -3.9019 1.8424
C -1.8152 -2.5218 0.3258
C -2.8450 -3.4637 0.3300
C -3.9783 -3.2460 -0.4313
C -4.0533 -2.0810 -1.1911
N -3.0996 -1.1577 -1.2047
C -2.0209 -1.3735 -0.4558
N -0.9809 -0.4030 -0.4501
N -1.2896 0.7286 -0.8797
C -0.1986 1.6096 -0.8171
N 1.0410 1.3238 -0.3351
C 1.6780 2.4694 -0.4863
C 3.0903 2.7363 -0.1091
N 0.8490 3.3858 -1.0364
C 1.0917 4.7754 -1.3502
N -0.3662 2.8476 -1.2508
H 2.6403 -0.5463 1.3437
H 3.5062 -1.6946 2.5246
H 1.5514 -3.1958 2.4903
H 0.3851 -1.1984 0.5935
H -2.7171 -4.3488 0.9354
H -4.7866 -3.9619 -0.4489
H -4.9142 -1.8834 -1.8165
H 3.5275 1.8119 0.2540
H 3.6700 3.0857 -0.9624
H 3.1530 3.4865 0.6780
H 0.7280 4.9799 -2.3521
H 0.5750 5.4156 -0.6392
H 2.1595 4.9644 -1.3020

C=CN[C@@H](C)[C@@]1(SC)CC[C@H]2O[C@H]2O1, C10H17NO2S:

Harmonic vibrations (cm^-1): 54, 62, 72, 88, 144, 160, 185, 200, 213, 231, 248, 261, 302, 327, 358, 373, 391, 460, 514, 534, 557, 599, 626, 668, 709, 727, 744, 788, 818, 822, 865, 901, 921, 939, 973, 982, 1000, 1007, 1027, 1030, 1059, 1079, 1102, 1126, 1146, 1153, 1187, 1219, 1240, 1246, 1282, 1303, 1343, 1350, 1363, 1377, 1382, 1390, 1402, 1415, 1463, 1475, 1479, 1489, 1494, 1496, 1498, 1512, 1530, 1692, 2997, 3050, 3051, 3057, 3076, 3095, 3128, 3138, 3142, 3143, 3144, 3150, 3169, 3178, 3180, 3263, 3577
Zero-point energy: 692.1 kJ/mol
Entropy at 298.15 K (vibrations below 60 cm^-1 counted as 60): 504.1 J/(mol K)
Rotational constants (GHz): 0.853, 0.508, 0.409

31
C=CN[C@@H](C)[C@@]1(SC)CC[C@H]2O[C@H]2O1 C10H17NO2S
C -1.9982 3.0466 -1.1730
C -0.7941 2.9566 -0.5930
N 0.0119 1.8335 -0.4646
C -0.5618 0.5228 -0.7375
C -0.5485 0.2389 -2.2328
C 0.2051 -0.5286 0.0837
S -0.5197 -2.1983 -0.0845
C -2.2116 -1.8948 0.4547
C 1.6747 -0.6450 -0.3189
C 2.4523 -1.5820 0.5987
C 2.1492 -1.2907 2.0361
O 2.2200 0.1029 2.4157
C 0.9531 -0.5308 2.3760
O 0.0575 -0.0738 1.4338
H -2.4819 4.0087 -1.2233
H -2.5134 2.2030 -1.6058
H -0.3368 3.8475 -0.1814
H 0.5322 1.8500 0.3992
H -1.5969 0.5072 -0.3744
H -1.1006 1.0135 -2.7587
H 0.4708 0.2510 -2.6140
H -0.9988 -0.7274 -2.4523
H -2.8091 -1.4299 -0.3251
H -2.2071 -1.2752 1.3480
H -2.6340 -2.8672 0.6955
H 1.7297 -1.0024 -1.3451
H 2.1107 0.3526 -0.2912
H 3.5231 -1.4735 0.4207
H 2.1914 -2.6225 0.4015
H 2.5629 -1.9682 2.7742
H 0.4681 -0.6248 3.3378

C=CN[C@@H](F)Nc1ncc(OC)c(O)c1C#N, C10H11FN4O2:

Harmonic vibrations (cm^-1): 33, 53, 66, 75, 93, 113, 115, 139, 144, 188, 230, 242, 255, 278, 344, 385, 405, 426, 448, 473, 488, 493, 529, 537, 557, 574, 618, 668, 686, 691, 743, 751, 788, 824, 836, 913, 916, 924, 975, 995, 1029, 1123, 1153, 1185, 1218, 1242, 1264, 1271, 1287, 1325, 1334, 1339, 1349, 1363, 1409, 1454, 1460, 1483, 1506, 1517, 1538, 1549, 1583, 1643, 1689, 1709, 2275, 3031, 3105, 3111, 3161, 3170, 3173, 3202, 3264, 3549, 3608, 3762
Zero-point energy: 558.9 kJ/mol
Entropy at 298.15 K (vibrations below 60 cm^-1 counted as 60): 545.4 J/(mol K)
Rotational constants (GHz): 0.685, 0.292, 0.215

28
C=CN[C@@H](F)Nc1ncc(OC)c(O)c1C#N C10H11FN4O2
C 4.1527 -2.3322 -0.3885
C 2.9342 -2.7348 -0.7520
N 1.8084 -1.9204 -0.8298
C 0.5551 -2.5265 -0.6595
F 0.3709 -2.9596 0.6740
N -0.5363 -1.6875 -1.0246
C -0.7730 -0.4552 -0.4539
N 0.2181 0.1819 0.1457
C -0.0212 1.4009 0.6660
C -1.2448 2.0274 0.6013
O -1.5755 3.2533 1.0966
C -0.5455 3.9516 1.7785
C -2.3014 1.3597 -0.0373
O -3.5107 1.9227 -0.1254
C -2.0718 0.1040 -0.5700
C -3.1117 -0.6268 -1.2135
N -3.8939 -1.2961 -1.7459
H 4.9796 -3.0217 -0.4234
H 4.3432 -1.3184 -0.0658
H 2.7613 -3.7571 -1.0655
H 1.8642 -1.0158 -0.3821
H 0.4977 -3.4335 -1.2572
H -1.3664 -2.1942 -1.2854
H 0.8209 1.8750 1.1493
H 0.2907 4.1552 1.1088
H -0.1974 3.3791 2.6388
H -0.9835 4.8853 2.1119
H -3.4639 2.7837 0.3090